Computed conformers (gas phase, atoms numbered as in the SMILES, hydrogens last, ±0.1 kcal/mol)

C(=C\[C@H]1NCCS1)/c1cncnn1:

| conformer | shape | relative energy (kcal/mol) |
| --- | --- | --- |
| 1 | C1-C2-C3-N4 130°; C2-C1-C8-C9 178° | 0.00 |
| 2 | C1-C2-C3-N4 12°; C2-C1-C8-C9 14° | 0.24 |
| 3 | C1-C2-C3-N4 -122°; C2-C1-C8-C9 178° | 0.51 |
| 4 | C1-C2-C3-N4 133°; C2-C1-C8-C9 176° | 0.71 |
| 5 | C1-C2-C3-N4 -122°; C2-C1-C8-C9 0° | 0.96 |

N[C@H]1CCCC[C@H]1Sc1ccccc1:

| conformer | shape | relative energy (kcal/mol) |
| --- | --- | --- |
| 1 | H15-N1-C2-C3 -177°; C6-C7-S8-C9 -171°; C7-S8-C9-C10 -118°; N1 on C2 axial; S8 on C7 equatorial | 0.00 |
| 2 | H15-N1-C2-C3 52°; C6-C7-S8-C9 -83°; C7-S8-C9-C10 -71°; N1 on C2 equatorial; S8 on C7 axial | 0.81 |
| 3 | H15-N1-C2-C3 55°; C6-C7-S8-C9 -139°; C7-S8-C9-C10 56°; N1 on C2 equatorial; S8 on C7 axial | 1.62 |
| 4 | H15-N1-C2-C3 62°; C6-C7-S8-C9 -72°; C7-S8-C9-C10 -67°; N1 on C2 axial; S8 on C7 equatorial | 2.49 |
| 5 | H15-N1-C2-C3 176°; C6-C7-S8-C9 58°; C7-S8-C9-C10 -72°; N1 on C2 axial; S8 on C7 equatorial | 2.49 |

N[C@H]1CCCC[C@@H]1Sc1ccccc1:

| conformer | shape | relative energy (kcal/mol) |
| --- | --- | --- |
| 1 | H15-N1-C2-C3 65°; C6-C7-S8-C9 -61°; C7-S8-C9-C10 -89°; N1 on C2 equatorial; S8 on C7 equatorial | 0.00 |
| 2 | H15-N1-C2-C3 62°; C6-C7-S8-C9 74°; C7-S8-C9-C10 -116°; N1 on C2 equatorial; S8 on C7 equatorial | 0.50 |
| 3 | H15-N1-C2-C3 -174°; C6-C7-S8-C9 71°; C7-S8-C9-C10 66°; N1 on C2 equatorial; S8 on C7 equatorial | 0.91 |
| 4 | H15-N1-C2-C3 -65°; C6-C7-S8-C9 150°; C7-S8-C9-C10 130°; N1 on C2 equatorial; S8 on C7 equatorial | 1.20 |
| 5 | H15-N1-C2-C3 172°; C6-C7-S8-C9 168°; C7-S8-C9-C10 -63°; N1 on C2 axial; S8 on C7 axial | 2.35 |

CC(=O)O/C=C\C(=O)OCC=O:

| conformer | shape | relative energy (kcal/mol) |
| --- | --- | --- |
| 1 | C1-C2-O4-C5 -178°; C2-O4-C5-C6 -179°; C5-C6-C7-O8 3°; C6-C7-O9-C10 176°; C7-O9-C10-C11 -75° | 0.00 |
| 2 | C1-C2-O4-C5 178°; C2-O4-C5-C6 179°; C5-C6-C7-O8 0°; C6-C7-O9-C10 -175°; C7-O9-C10-C11 75° | 0.01 |
| 3 | C1-C2-O4-C5 -178°; C2-O4-C5-C6 180°; C5-C6-C7-O8 -173°; C6-C7-O9-C10 -176°; C7-O9-C10-C11 75° | 0.78 |
| 4 | C1-C2-O4-C5 -179°; C2-O4-C5-C6 -179°; C5-C6-C7-O8 -2°; C6-C7-O9-C10 180°; C7-O9-C10-C11 172° | 0.84 |